Bond lengths and angles, calculated (gas phase, atoms numbered as in the SMILES, hydrogens last)

C[C@H]1S[C@H](Cl)C[C@@H]1[C@H](O)c1cccs1:

| bond | length (Å) |
| --- | --- |
| C1-C2 | 1.520 |
| C2-S3 | 1.832 |
| S3-C4 | 1.808 |
| C4-Cl5 | 1.791 |
| C4-C6 | 1.518 |
| C6-C7 | 1.525 |
| C7-C8 | 1.528 |
| C8-O9 | 1.423 |
| C8-C10 | 1.497 |
| C10:C11 | 1.368 |
| C11:C12 | 1.422 |
| C12:C13 | 1.365 |
| C13:S14 | 1.713 |
| C7-C2 | 1.533 |
| S14:C10 | 1.722 |
| C1-H15 | 1.089 |
| C1-H16 | 1.090 |
| C1-H17 | 1.086 |
| C2-H18 | 1.093 |
| C4-H19 | 1.085 |
| C6-H20 | 1.093 |
| C6-H21 | 1.089 |
| C7-H22 | 1.095 |
| C8-H23 | 1.098 |
| O9-H24 | 0.960 |
| C11-H25 | 1.080 |
| C12-H26 | 1.079 |
| C13-H27 | 1.077 |

| angle | value (degrees) |
| --- | --- |
| C1-C2-S3 | 108.8 |
| C1-C2-C7 | 116.3 |
| S3-C2-C7 | 105.2 |
| C2-S3-C4 | 94.8 |
| S3-C4-Cl5 | 112.4 |
| S3-C4-C6 | 106.8 |
| Cl5-C4-C6 | 111.2 |
| C4-C6-C7 | 107.4 |
| C6-C7-C8 | 110.6 |
| C6-C7-C2 | 106.0 |
| C8-C7-C2 | 113.0 |
| C7-C8-O9 | 107.6 |
| C7-C8-C10 | 112.7 |
| O9-C8-C10 | 111.4 |

COC[C@H]1C=C1C(=O)OC:

| bond | length (Å) |
| --- | --- |
| C1-O2 | 1.408 |
| O2-C3 | 1.412 |
| C3-C4 | 1.500 |
| C4-C5 | 1.509 |
| C5=C6 | 1.297 |
| C6-C7 | 1.461 |
| C7=O8 | 1.205 |
| C7-O9 | 1.340 |
| O9-C10 | 1.432 |
| C6-C4 | 1.496 |
| C1-H11 | 1.095 |
| C1-H12 | 1.095 |
| C1-H13 | 1.086 |
| C3-H14 | 1.097 |
| C3-H15 | 1.098 |
| C4-H16 | 1.086 |
| C5-H17 | 1.073 |
| C10-H18 | 1.087 |
| C10-H19 | 1.083 |
| C10-H20 | 1.087 |

| angle | value (degrees) |
| --- | --- |
| C1-O2-C3 | 111.5 |
| O2-C3-C4 | 108.5 |
| C3-C4-C5 | 120.3 |
| C3-C4-C6 | 120.8 |
| C5-C4-C6 | 51.2 |
| C4-C5-C6 | 63.9 |
| C5-C6-C7 | 150.2 |
| C5-C6-C4 | 64.9 |
| C7-C6-C4 | 144.9 |
| C6-C7-O8 | 124.3 |
| C6-C7-O9 | 111.3 |
| O8-C7-O9 | 124.4 |
| C7-O9-C10 | 114.1 |

Cc1cccc(C=O)c1C(F)(F)F:

| bond | length (Å) |
| --- | --- |
| C1-C2 | 1.508 |
| C2:C3 | 1.398 |
| C3:C4 | 1.386 |
| C4:C5 | 1.384 |
| C5:C6 | 1.391 |
| C6-C7 | 1.498 |
| C7=O8 | 1.210 |
| C6:C9 | 1.408 |
| C9-C10 | 1.511 |
| C10-F11 | 1.344 |
| C10-F12 | 1.343 |
| C10-F13 | 1.330 |
| C9:C2 | 1.404 |
| C1-H14 | 1.087 |
| C1-H15 | 1.087 |
| C1-H16 | 1.087 |
| C3-H17 | 1.081 |
| C4-H18 | 1.080 |
| C5-H19 | 1.080 |
| C7-H20 | 1.094 |

| angle | value (degrees) |
| --- | --- |
| C1-C2-C3 | 117.1 |
| C1-C2-C9 | 125.3 |
| C3-C2-C9 | 117.6 |
| C2-C3-C4 | 122.3 |
| C3-C4-C5 | 119.5 |
| C4-C5-C6 | 120.1 |
| C5-C6-C7 | 116.1 |
| C5-C6-C9 | 120.1 |
| C7-C6-C9 | 123.9 |
| C6-C7-O8 | 121.7 |
| C6-C9-C10 | 117.2 |
| C6-C9-C2 | 120.4 |
| C10-C9-C2 | 122.4 |
| C9-C10-F11 | 111.2 |